Conformers (calculated, gas phase, atoms numbered as in the SMILES, hydrogens last, machine-learned potential, ±0.1 kcal/mol)

**COC(=O)C1CCN(C(=O)O)CC1**

{"conformer": "1", "shape": "C1-O2-C3-O4 -1°; O2-C3-C5-C6 -68°; C7-N8-C9-O10 2°; N8-C9-O11-H22 -180°", "delta_e_kcal_per_mol": 0.00}
{"conformer": "2", "shape": "C1-O2-C3-O4 -1°; O2-C3-C5-C6 -71°; C7-N8-C9-O10 -177°; N8-C9-O11-H22 180°", "delta_e_kcal_per_mol": 0.12}
{"conformer": "3", "shape": "C1-O2-C3-O4 0°; O2-C3-C5-C6 -53°; C7-N8-C9-O10 -2°; N8-C9-O11-H22 180°", "delta_e_kcal_per_mol": 0.23}
{"conformer": "4", "shape": "C1-O2-C3-O4 -1°; O2-C3-C5-C6 143°; C7-N8-C9-O10 7°; N8-C9-O11-H22 -179°", "delta_e_kcal_per_mol": 0.84}

**CC(=O)C[C@@H](CO)NC(C)=O**

{"conformer": "1", "shape": "C1-C2-C4-C5 -144°; C2-C4-C5-C6 57°; C4-C5-C6-O7 34°; C5-C6-O7-H20 60°; C4-C5-N8-C9 -70°; hydrogen bond O7-H···O11 1.86 Å", "delta_e_kcal_per_mol": 0.00}
{"conformer": "2", "shape": "C1-C2-C4-C5 -99°; C2-C4-C5-C6 179°; C4-C5-C6-O7 -152°; C5-C6-O7-H20 -51°; C4-C5-N8-C9 176°; hydrogen bond O7-H···O11 1.81 Å; hydrogen bond N8-H···O3 2.10 Å", "delta_e_kcal_per_mol": 0.14}
{"conformer": "3", "shape": "C1-C2-C4-C5 161°; C2-C4-C5-C6 -67°; C4-C5-C6-O7 -59°; C5-C6-O7-H20 -77°; C4-C5-N8-C9 149°; hydrogen bond N8-H···O3 2.12 Å", "delta_e_kcal_per_mol": 0.70}
{"conformer": "4", "shape": "C1-C2-C4-C5 163°; C2-C4-C5-C6 -67°; C4-C5-C6-O7 -59°; C5-C6-O7-H20 -77°; C4-C5-N8-C9 146°; hydrogen bond N8-H···O3 2.14 Å", "delta_e_kcal_per_mol": 0.73}
{"conformer": "5", "shape": "C1-C2-C4-C5 180°; C2-C4-C5-C6 71°; C4-C5-C6-O7 66°; C5-C6-O7-H20 -179°; C4-C5-N8-C9 73°", "delta_e_kcal_per_mol": 1.33}

**C=C/C=C(/C(=O)C(C)(C)C)c1ccc(N)cc1**

{"conformer": "1", "shape": "C1-C2-C3-C4 -177°; C3-C4-C5-O6 47°; C4-C5-C7-C8 -81°; C3-C4-C11-C12 60°; C13-C14-N15-H33 157°", "delta_e_kcal_per_mol": 0.00}
{"conformer": "2", "shape": "C1-C2-C3-C4 176°; C3-C4-C5-O6 -95°; C4-C5-C7-C8 48°; C3-C4-C11-C12 -48°; C13-C14-N15-H33 157°", "delta_e_kcal_per_mol": 0.05}
{"conformer": "3", "shape": "C1-C2-C3-C4 176°; C3-C4-C5-O6 -94°; C4-C5-C7-C8 167°; C3-C4-C11-C12 -47°; C13-C14-N15-H33 -157°", "delta_e_kcal_per_mol": 0.09}
{"conformer": "4", "shape": "C1-C2-C3-C4 175°; C3-C4-C5-O6 -52°; C4-C5-C7-C8 112°; C3-C4-C11-C12 -50°; C13-C14-N15-H33 27°", "delta_e_kcal_per_mol": 0.17}

**C=C/C=C(\C(=O)C(C)(C)C)c1ccc(N)cc1**

{"conformer": "1", "shape": "C1-C2-C3-C4 177°; C3-C4-C5-O6 74°; C4-C5-C7-C8 116°; C3-C4-C11-C12 -148°; C13-C14-N15-H33 157°", "delta_e_kcal_per_mol": 0.00}
{"conformer": "2", "shape": "C1-C2-C3-C4 177°; C3-C4-C5-O6 86°; C4-C5-C7-C8 16°; C3-C4-C11-C12 -146°; C13-C14-N15-H33 -157°", "delta_e_kcal_per_mol": 0.02}
{"conformer": "3", "shape": "C1-C2-C3-C4 -178°; C3-C4-C5-O6 -77°; C4-C5-C7-C8 -86°; C3-C4-C11-C12 145°; C13-C14-N15-H33 157°", "delta_e_kcal_per_mol": 0.09}
{"conformer": "4", "shape": "C1-C2-C3-C4 -38°; C3-C4-C5-O6 96°; C4-C5-C7-C8 141°; C3-C4-C11-C12 -145°; C13-C14-N15-H33 26°", "delta_e_kcal_per_mol": 2.74}
{"conformer": "5", "shape": "C1-C2-C3-C4 -40°; C3-C4-C5-O6 91°; C4-C5-C7-C8 59°; C3-C4-C11-C12 39°; C13-C14-N15-H33 26°", "delta_e_kcal_per_mol": 3.26}